## Bond strengths, computed (gas phase, 298.15 K, some bonds left out, from a machine-learned potential, ±0.6 kcal/mol)

### C#CC1(O)CCCC1

bond: radicals formed, bond dissociation enthalpy (kcal/mol)
C-H: [C]#CC1(O)CCCC1 + [H], 133.0
C-C: [C]#C + O[C]1CCCC1, 119.2
O-H: C#CC1([O])CCCC1 + [H], 106.1
C-H: C#CC1(O)[CH]CCC1 + [H], 98.6
C-H: C#CC1(O)C[CH]CC1 + [H], 96.9
C-O: C#C[C]1CCCC1 + [OH], 81.4

### C#CC1(O)CCCCC1

C-H: [C]#CC1(O)CCCCC1 + [H], 132.8
C-C: [C]#C + O[C]1CCCCC1, 119.6
O-H: C#CC1([O])CCCCC1 + [H], 106.9
C-H: C#CC1(O)[CH]CCCC1 + [H], 101.0
C-H: C#CC1(O)C[CH]CCC1 + [H], 99.3
C-H: C#CC1(O)CC[CH]CC1 + [H], 99.2
C-O: C#C[C]1CCCCC1 + [OH], 84.2

### C#CC1(OC(=O)c2n[nH]c(C(C)C)n2)CC1(C#C)OC(F)(F)F

C-H: [C]#CC1(OC(F)(F)F)CC1(C#C)OC(=O)c1n[nH]c(C(C)C)n1 + [H], 132.5
C-H: [C]#CC1(OC(=O)c2n[nH]c(C(C)C)n2)CC1(C#C)OC(F)(F)F + [H], 132.3
C-C: [C]#C + C#CC1(OC(F)(F)F)C[C]1OC(=O)c1n[nH]c(C(C)C)n1, 129.0
C-C: C#CC1(OC(=O)c2n[nH]c(C(C)C)n2)C[C]1OC(F)(F)F + [C]#C, 128.9
C-F: C#CC1(O[C](F)F)CC1(C#C)OC(=O)c1n[nH]c(C(C)C)n1 + [F], 126.9
C-H: C#CC1(OC(=O)c2n[nH]c(C(C)C)n2)[CH]C1(C#C)OC(F)(F)F + [H], 111.3
C-C: C#CC1(OC(=O)c2n[c][nH]n2)CC1(C#C)OC(F)(F)F + C[CH]C, 111.1
C-C: C#CC1(O[C]=O)CC1(C#C)OC(F)(F)F + CC(C)c1n[c]n[nH]1, 108.6
N-H: C#CC1(OC(=O)C2=N[N]C(C(C)C)=N2)CC1(C#C)OC(F)(F)F + [H], 108.4
C-H: C#CC1(OC(=O)c2n[nH]c(C([CH2])C)n2)CC1(C#C)OC(F)(F)F + [H], 102.1
C-O: C#C[C]1CC1(C#C)OC(=O)c1n[nH]c(C(C)C)n1 + [O]C(F)(F)F, 92.7
C-H: C#CC1(OC(=O)c2n[nH]c([C](C)C)n2)CC1(C#C)OC(F)(F)F + [H], 87.0
C-O: C#C[C]1CC1(C#C)OC(F)(F)F + CC(C)c1nc(C([O])=O)n[nH]1, 83.3
C-C: C#CC1(OC(=O)c2n[nH]c([CH]C)n2)CC1(C#C)OC(F)(F)F + [CH3], 79.2

### C#CC1(OC(F)(F)F)Cc2cc(C(=O)OC)nnc2C(C)O1

C-H: [C]#CC1(OC(F)(F)F)Cc2cc(C(=O)OC)nnc2C(C)O1 + [H], 134.1
C-F: C#CC1(O[C](F)F)Cc2cc(C(=O)OC)nnc2C(C)O1 + [F], 126.3
C-C: [C]#C + COC(=O)c1cc2c(nn1)C(C)O[C](OC(F)(F)F)C2, 117.2
C-H: C#CC1(OC(F)(F)F)Cc2[c]c(C(=O)OC)nnc2C(C)O1 + [H], 113.6
C-H: C#CC1(OC(F)(F)F)Cc2cc(C(=O)OC)nnc2C([CH2])O1 + [H], 103.7
C-O: C#CC1([O])Cc2cc(C(=O)OC)nnc2C(C)O1 + F[C](F)F, 102.5
C-C: C#CC1(OC(F)(F)F)Cc2c[c]nnc2C(C)O1 + CO[C]=O, 101.6
C-O: C#CC1(OC(F)(F)F)Cc2cc([C]=O)nnc2C(C)O1 + C[O], 101.2
C-H: C#CC1(OC(F)(F)F)Cc2cc(C(=O)O[CH2])nnc2C(C)O1 + [H], 99.4
C-H: C#CC1(OC(F)(F)F)[CH]c2cc(C(=O)OC)nnc2C(C)O1 + [H], 90.9
C-O: C#CC1(OC(F)(F)F)Cc2cc(C([O])=O)nnc2C(C)O1 + [CH3], 88.8
C-O: C#C[C]1Cc2cc(C(=O)OC)nnc2C(C)O1 + [O]C(F)(F)F, 86.1
C-H: C#CC1(OC(F)(F)F)Cc2cc(C(=O)OC)nnc2[C](C)O1 + [H], 81.8
C-C: C#CC1(OC(F)(F)F)Cc2cc(C(=O)OC)nnc2[CH]O1 + [CH3], 77.1

### C#CC1(OCC)CCN1CC

C-H: [C]#CC1(OCC)CCN1CC + [H], 132.9
C-C: [C]#C + CCO[C]1CCN1CC, 118.7
C-H: C#CC1(OCC)[CH]CN1CC + [H], 102.9
C-H: C#CC1(OC[CH2])CCN1CC + [H], 102.4
C-H: C#CC1(OCC)CCN1C[CH2] + [H], 102.1
C-H: C#CC1(O[CH]C)CCN1CC + [H], 96.1
C-H: C#CC1(OCC)C[CH]N1CC + [H], 95.4
C-H: C#CC1(OCC)CCN1[CH]C + [H], 93.5
C-C: C#CC1(O[CH2])CCN1CC + [CH3], 87.3
C-O: C#CC1([O])CCN1CC + [CH2]C, 86.3
C-C: C#CC1(OCC)CCN1[CH2] + [CH3], 85.1
C-N: C#CC1(OCC)CC[N]1 + [CH2]C, 83.6
C-O: C#C[C]1CCN1CC + CC[O], 74.6

### C#CC1(OCc2cnsc2)c2nncc(Cl)c2CC1C(F)F

C-H: [C]#CC1(OCc2cnsc2)c2nncc(Cl)c2CC1C(F)F + [H], 133.6
C-F: C#CC1(OCc2cnsc2)c2nncc(Cl)c2CC1[CH]F + [F], 120.5
C-H: C#CC1(OCc2[c]snc2)c2nncc(Cl)c2CC1C(F)F + [H], 118.1
C-H: C#CC1(OCc2[c]nsc2)c2nncc(Cl)c2CC1C(F)F + [H], 110.8
C-H: C#CC1(OCc2cnsc2)c2nn[c]c(Cl)c2CC1C(F)F + [H], 110.1
C-C: C#CC1(O[CH2])c2nncc(Cl)c2CC1C(F)F + [c]1cnsc1, 106.0
C-C: [C]#C + FC(F)C1Cc2c(Cl)cnnc2[C]1OCc1cnsc1, 104.9
C-H: C#CC1(OCc2cnsc2)c2nncc(Cl)c2CC1[C](F)F + [H], 102.6
C-H: C#CC1(OCc2cnsc2)[C](C(F)F)Cc2c(Cl)cnnc21 + [H], 101.0
C-Cl: C#CC1(OCc2cnsc2)c2nnc[c]c2CC1C(F)F + [Cl], 95.7
C-C: C#CC1(OCc2cnsc2)[CH]Cc2c(Cl)cnnc21 + F[CH]F, 94.8
C-H: C#CC1(OCc2cnsc2)c2nncc(Cl)c2[CH]C1C(F)F + [H], 90.6
C-H: C#CC1(O[CH]c2cnsc2)c2nncc(Cl)c2CC1C(F)F + [H], 87.3
C-O: C#CC1([O])c2nncc(Cl)c2CC1C(F)F + [CH2]c1cnsc1, 79.7
C-O: C#C[C]1c2nncc(Cl)c2CC1C(F)F + [O]Cc1cnsc1, 67.6